Calculated geometry (gas phase, Å, at the energy minimum):

34
C9H11BBrF6NO5
F 1.874 -3.284 -1.247
F 0.355 -4.206 -0.024
H 1.792 2.624 2.104
H 0.003 1.520 1.920
C -0.803 -0.021 -1.058
Br -0.486 1.455 -2.304
H 0.384 2.143 0.311
F -1.801 -1.172 -2.880
H 2.532 -0.875 -0.582
C 0.586 -3.251 -0.903
O 3.806 0.368 1.197
H -3.273 0.250 1.520
O -2.192 2.818 0.055
O 0.241 -2.078 -0.338
C -2.033 -0.750 -1.637
H -2.985 3.327 0.242
C -1.051 0.536 0.373
H 0.627 -1.186 -2.177
F -3.089 0.065 -1.669
B -2.297 1.549 0.522
H 3.501 2.531 2.355
H -0.869 -1.323 1.062
O -1.396 -0.542 1.258
H 1.273 -0.536 1.487
F -2.386 -1.817 -0.923
C 1.695 -0.182 -0.582
F -0.115 -3.506 -2.007
C 0.473 -0.887 -1.141
N 2.653 2.124 2.008
C 0.220 1.232 0.889
H 1.956 0.650 -1.236
C 1.447 0.327 0.837
C 2.744 0.939 1.355
O -3.387 1.157 1.217

Structure: NC(=O)[C@@H]1C[C@@H](OC(F)(F)F)[C@@](Br)(C(F)(F)F)[C@](O)(B(O)O)C1

34
C9H11BBrF6NO5
B -1.567 2.342 -0.791
F -1.255 -2.500 3.075
F 0.407 -1.549 4.063
C -0.654 1.219 -0.081
C -0.038 -1.983 2.899
C 2.740 -0.263 -1.184
C 0.612 0.974 -0.912
H 1.129 1.931 -0.986
Br -2.744 0.162 1.599
C 0.790 -1.399 -0.172
C -1.394 -0.131 0.218
O -1.600 2.582 -2.127
C 1.531 -0.071 -0.288
H -1.081 1.977 -2.658
H 4.026 0.105 0.390
H 0.378 0.643 -1.923
H -0.901 2.188 1.592
O 2.624 -0.535 -2.364
H 0.513 -1.741 -1.168
F -3.167 0.221 -1.332
H -2.754 3.833 -0.430
N 3.947 -0.121 -0.582
C -2.204 -0.634 -0.993
F -2.772 -1.815 -0.759
H 4.776 -0.257 -1.131
F -1.431 -0.786 -2.080
C -0.449 -1.259 0.700
O -2.262 3.156 0.041
O -0.021 -0.955 2.040
H 1.835 0.264 0.705
H -1.016 -2.188 0.716
H 1.424 -2.164 0.273
F 0.746 -2.998 2.502
O -0.167 1.754 1.146

Structure: NC(=O)[C@@H]1C[C@@H](OC(F)(F)F)[C@](Br)(C(F)(F)F)[C@](O)(B(O)O)C1

34
C9H11BBrF6NO5
H -0.335 1.287 2.035
O -1.522 0.403 -2.118
C -0.588 0.125 -1.061
O -1.047 -1.162 2.480
H -1.754 -0.533 2.664
C -1.338 -0.520 0.119
C -1.135 0.035 -3.346
F 0.009 0.627 -3.721
O 0.957 3.419 1.357
C 0.105 1.421 -0.684
H 3.563 1.987 0.298
H 2.209 -2.580 0.039
F -2.601 -2.464 0.708
C 1.097 1.204 0.454
H 3.411 3.590 0.938
F -0.927 -1.280 -3.452
H 1.902 0.553 0.112
F -2.911 -1.697 -1.263
H -0.053 -2.962 2.470
Br -2.799 0.654 0.686
N 2.991 2.718 0.673
O 1.654 -1.798 0.090
H -0.642 2.155 -0.382
C 0.386 0.566 1.642
C 1.660 2.551 0.878
F -2.080 0.381 -4.196
H 1.093 0.350 2.445
F -1.058 -2.676 -0.775
O 0.667 -3.029 1.833
B 0.695 -1.934 1.047
C -2.006 -1.846 -0.306
C -0.355 -0.738 1.310
H 0.609 1.801 -1.571
H 0.143 -0.609 -1.404

Structure: NC(=O)[C@@H]1C[C@H](OC(F)(F)F)[C@@](Br)(C(F)(F)F)[C@@](O)(B(O)O)C1

18
C6H9NO2
H 2.769 2.685 0.019
C -2.416 -0.307 0.586
H 1.382 -1.212 -1.508
H 1.232 2.564 0.920
C 0.974 0.034 0.235
H -2.252 0.399 -1.373
C -0.816 -1.206 -1.118
C 2.119 2.032 0.589
O 0.599 0.043 1.381
C -1.883 -0.303 -0.634
C 0.631 -1.018 -0.757
H 2.638 1.630 1.454
H -0.349 -1.976 0.705
H -3.196 0.391 0.848
O 1.756 0.975 -0.308
N -0.126 -2.167 -0.270
H -0.973 -1.572 -2.125
H -2.089 -0.991 1.356

Structure: C=C[C@@H]1N[C@@H]1C(=O)OC

25
C10H10N2O3
O -0.059 1.909 -4.654
C 0.265 0.557 0.060
H 1.291 -1.703 2.374
N 0.158 2.576 -3.654
H -0.090 -1.230 -1.090
C 0.420 2.611 -1.211
C 0.057 -0.159 -1.123
C -1.108 -2.820 2.628
H -0.170 -0.028 -3.265
H -0.460 -3.446 3.244
O -0.741 -3.003 0.276
C 0.006 0.502 -2.343
H -0.477 1.325 2.315
C 0.450 1.941 0.002
C 0.191 1.874 -2.363
H 0.576 3.676 -1.278
C 0.782 -1.567 1.422
O 0.348 3.783 -3.646
H -1.274 -1.894 3.176
N -0.118 0.384 2.471
C -0.401 -2.528 1.337
H -2.041 -3.339 2.435
H 0.649 2.496 0.909
C 0.284 -0.138 1.377
H 1.460 -1.776 0.599

Structure: CC(=O)CC(=N)c1ccc([N+](=O)[O-])cc1

16
C4H9BrOS
Br 3.200 0.003 0.160
H 0.574 -0.841 1.438
S -0.559 -1.641 -0.367
C 0.536 0.975 -0.324
H -2.640 -0.495 -0.744
C 0.215 -0.230 -1.199
H -0.383 1.394 0.094
C -2.124 -0.898 0.125
H 1.130 -0.631 -1.632
O 0.962 -0.052 1.850
C 1.468 0.737 0.851
H -2.727 -1.693 0.557
H -0.437 0.076 -2.017
H -1.980 -0.121 0.871
H 0.981 1.742 -0.958
H 1.782 1.675 1.296

Structure: CSCC[C@@H](O)Br